Bond lengths and angles of NS(=O)(=O)c1nnn(CN(/C=N/O)c2cnoc2)n1 (calculated, isolated molecules, atoms numbered as in the SMILES, hydrogens last):

| bond | length (Å) |
| --- | --- |
| N1-S2 | 1.616 |
| S2=O3 | 1.417 |
| S2=O4 | 1.419 |
| S2-C5 | 1.774 |
| C5:N6 | 1.350 |
| N6:N7 | 1.306 |
| N7:N8 | 1.324 |
| N8-C9 | 1.463 |
| C9-N10 | 1.425 |
| N10-C11 | 1.380 |
| C11=N12 | 1.275 |
| N12-O13 | 1.410 |
| N10-C14 | 1.400 |
| C14:C15 | 1.425 |
| C15:N16 | 1.306 |
| N16:O17 | 1.381 |
| O17:C18 | 1.343 |
| N8:N19 | 1.323 |
| N19:C5 | 1.325 |
| C18:C14 | 1.362 |
| N1-H20 | 1.009 |
| N1-H21 | 1.009 |
| C9-H22 | 1.086 |
| C9-H23 | 1.086 |
| C11-H24 | 1.084 |
| O13-H25 | 0.959 |
| C15-H26 | 1.077 |
| C18-H27 | 1.071 |

| angle | value (degrees) |
| --- | --- |
| N1-S2-O3 | 107.7 |
| N1-S2-O4 | 107.3 |
| N1-S2-C5 | 104.6 |
| O3-S2-O4 | 123.2 |
| O3-S2-C5 | 106.5 |
| O4-S2-C5 | 106.1 |
| S2-C5-N6 | 123.6 |
| S2-C5-N19 | 123.2 |
| N6-C5-N19 | 113.2 |
| C5-N6-N7 | 105.5 |
| N6-N7-N8 | 106.4 |
| N7-N8-C9 | 122.8 |
| N7-N8-N19 | 114.0 |
| C9-N8-N19 | 123.1 |